Bond strengths (calculated, isolated molecules, 298.15 K, ±0.018 eV)

NCCOCCl:

bond	radicals formed	bond dissociation enthalpy (eV)
C-N	[NH2] + [CH2]COCCl	3.787
C-C	[CH2]N + [CH2]OCCl	3.576
C-O	[CH2]CN + [O]CCl	3.796
C-O	NCC[O] + [CH2]Cl	3.764
C-Cl	[CH2]OCCN + [Cl]	3.630
N-H	[NH]CCOCCl + [H]	4.389
C-H	N[CH]COCCl + [H]	3.962
C-H	NC[CH]OCCl + [H]	4.216
C-H	NCCO[CH]Cl + [H]	4.189

NCCOCF:

bond	radicals formed	bond dissociation enthalpy (eV)
C-N	[NH2] + [CH2]COCF	3.787
C-C	[CH2]N + [CH2]OCF	3.572
C-O	[CH2]CN + [O]CF	3.713
C-O	NCC[O] + [CH2]F	4.096
C-F	[CH2]OCCN + [F]	5.038
N-H	[NH]CCOCF + [H]	4.384
C-H	N[CH]COCF + [H]	3.992
C-H	NC[CH]OCF + [H]	4.221
C-H	NCCO[CH]F + [H]	4.307

NCCOCO:

bond	radicals formed	bond dissociation enthalpy (eV)
C-N	[NH2] + [CH2]COCO	3.836
C-C	[CH2]N + [CH2]OCO	3.580
C-O	[CH2]CN + [O]CO	3.793
C-O	NCC[O] + [CH2]O	3.943
C-O	[CH2]OCCN + [OH]	4.302
N-H	[NH]CCOCO + [H]	4.374
C-H	N[CH]COCO + [H]	4.053
C-H	NC[CH]OCO + [H]	4.168
C-H	NCCO[CH]O + [H]	4.109
O-H	NCCOC[O] + [H]	4.613

NCCOC[N+](=O)[O-]:

bond	radicals formed	bond dissociation enthalpy (eV)
C-N	[NH2] + [CH2]COC[N+](=O)[O-]	3.789
C-C	[CH2]N + [CH2]OC[N+](=O)[O-]	3.616
C-O	[CH2]CN + [O]C[N+](=O)[O-]	3.868
C-O	NCC[O] + [CH2][N+](=O)[O-]	3.781
N-H	[NH]CCOC[N+](=O)[O-] + [H]	4.389
C-H	N[CH]COC[N+](=O)[O-] + [H]	3.947
C-H	NC[CH]OC[N+](=O)[O-] + [H]	4.262
C-H	NCCO[CH][N+](=O)[O-] + [H]	4.072
C-N	[CH2]OCCN + O=[N+][O-]	2.565